## Reaction enthalpies from bond strengths, calculated (isolated molecules, 298.15 K, bond dissociation enthalpies in kJ/mol, machine-learned potential, ±2 kJ/mol)

O=CCC=CC(=O)CBr + hydrogen bromide (Br) → O=C(Br)CBr + C=CCC=O
Broken: C-C in O=CCC=CC(=O)CBr 401, Br-H in hydrogen bromide (Br) 365
Formed: C-Br in O=C(Br)CBr 275, C-H in C=CCC=O 464
ΔH = 766 - 739 = 27 kJ/mol